# Calculated enthalpies of isomers of C7H15NO3 (isolated molecules, 298.15 K, ±0.9 kJ/mol)

{"isomer": "CO[C@H]1NCO[C@@H](C)[C@@H]1CO", "enthalpy_above_the_lowest_of_these_kj_per_mol": 0}
{"isomer": "CO[C@H]1NCO[C@@H](C)[C@H]1CO", "enthalpy_above_the_lowest_of_these_kj_per_mol": 4}
{"isomer": "CO[C@H]1NCO[C@H](C)[C@@H]1CO", "enthalpy_above_the_lowest_of_these_kj_per_mol": 10}
{"isomer": "CO[C@H]1NCO[C@H](C)[C@H]1CO", "enthalpy_above_the_lowest_of_these_kj_per_mol": 14}